Calculated bond dissociation enthalpies (isolated molecules, 298.15 K, some bonds left out, machine-learned potential, ±2 kJ/mol):

**C#CC(N)C(=O)OCOC**

| bond | radicals formed | bond dissociation enthalpy (kJ/mol) |
| --- | --- | --- |
| C-N | C#C[CH]C(=O)OCOC + [NH2] | 296 |
| C-C | C#C[CH]N + COCO[C]=O | 299 |
| C-H | C#C[C](N)C(=O)OCOC + [H] | 301 |
| C-O | C#CC(N)C(=O)OC[O] + [CH3] | 349 |
| C-O | C#CC(N)C(=O)O[CH2] + C[O] | 375 |
| C-O | C#CC(N)[C]=O + COC[O] | 405 |
| C-H | C#CC(N)C(=O)O[CH]OC + [H] | 412 |
| C-H | C#CC(N)C(=O)OCO[CH2] + [H] | 413 |
| C-C | [C]#C + COCOC(=O)[CH]N | 428 |
| N-H | C#CC([NH])C(=O)OCOC + [H] | 430 |
| C-H | [C]#CC(N)C(=O)OCOC + [H] | 558 |

**COCC1OC1SC**

| bond | radicals formed | bond dissociation enthalpy (kJ/mol) |
| --- | --- | --- |
| C-S | COCC1OC1[S] + [CH3] | 306 |
| C-S | COCC1[CH]O1 + C[S] | 327 |
| C-O | C[O] + [CH2]C1OC1SC | 345 |
| C-O | [CH3] + CSC1OC1C[O] | 351 |
| C-C | [CH2]OC + CSC1[CH]O1 | 384 |
| C-H | CO[CH]C1OC1SC + [H] | 389 |
| C-H | [CH2]SC1OC1COC + [H] | 398 |
| C-H | [CH2]OCC1OC1SC + [H] | 404 |
| C-H | COCC1O[C]1SC + [H] | 411 |
| C-H | COC[C]1OC1SC + [H] | 428 |

**C=CC1CCCCSC1S(C)(=O)=O**

| bond | radicals formed | bond dissociation enthalpy (kJ/mol) |
| --- | --- | --- |
| C-S | C=CC1[CH]SCCCC1 + C[S](=O)=O | 264 |
| C-S | C=CC1CCCCSC1[S](=O)=O + [CH3] | 299 |
| C-H | C=C[C]1CCCCSC1S(C)(=O)=O + [H] | 345 |
| C-H | C=CC1CCCCS[C]1S(C)(=O)=O + [H] | 382 |
| C-C | [CH]=C + CS(=O)(=O)C1[CH]CCCCS1 | 395 |
| C-H | C=CC1CC[CH]CSC1S(C)(=O)=O + [H] | 399 |
| C-H | C=CC1CCC[CH]SC1S(C)(=O)=O + [H] | 399 |
| C-H | C=CC1[CH]CCCSC1S(C)(=O)=O + [H] | 406 |
| C-H | C=CC1C[CH]CCSC1S(C)(=O)=O + [H] | 408 |
| C-H | [CH2]S(=O)(=O)C1SCCCCC1C=C + [H] | 436 |
| C-H | C=[C]C1CCCCSC1S(C)(=O)=O + [H] | 452 |
| C-H | [CH]=CC1CCCCSC1S(C)(=O)=O + [H] | 464 |

**Cc1nnco1**

| bond | radicals formed | bond dissociation enthalpy (kJ/mol) |
| --- | --- | --- |
| C-H | [CH2]c1nnco1 + [H] | 388 |
| C-C | [CH3] + [c]1nnco1 | 488 |
| C-H | Cc1nn[c]o1 + [H] | 505 |